Proton affinities, calculated (isolated molecules, 298.15 K, ±2 kJ/mol)

O=C(CCc1ccccc1)N=CB(O)O:

ion formed	atom	proton affinity (kJ/mol)
O=C(CCc1ccccc1)[NH+]=CB(O)O	N	921
OB(O)C=NC(=[OH+])CCc1ccccc1	O	890

O=C(CCl)N=CC(F)(F)F:

ion formed	atom	proton affinity (kJ/mol)
O=C(CCl)[NH+]=CC(F)(F)F	N	806
[OH+]=C(CCl)N=CC(F)(F)F	O	796

O=C(CO)N=CBr:

ion formed	atom	proton affinity (kJ/mol)
O=C(CO)[NH+]=CBr	N	851
OCC(=[OH+])N=CBr	O	827

O=C(CO)N=CCCl:

ion formed	atom	proton affinity (kJ/mol)
O=C(CO)[NH+]=CCCl	N	887
OCC(=[OH+])N=CCCl	O	860

O=C(CO)N=Cc1ccc([N+](=O)[O-])cc1:

ion formed	atom	proton affinity (kJ/mol)
O=C(CO)[NH+]=Cc1ccc([N+](=O)[O-])cc1	N	892
O=[N+]([O-])c1ccc(C=NC(=[OH+])CO)cc1	O	850

O=C(COC(F)(F)F)N=CB(O)O:

ion formed	atom	proton affinity (kJ/mol)
O=C(COC(F)(F)F)[NH+]=CB(O)O	N	879
OB(O)C=NC(=[OH+])COC(F)(F)F	O	841
O=C(COC(F)(F)F)N=CB(O)[OH2+]	O	710